Geometry, calculated (isolated molecules, Å, at the energy minimum)

**C[C@]12CCCC[C@H]1CCNC2, C10H19N**

30
C10H19N
C -1.5312 0.9776 -0.7856
H 0.3768 -0.1240 2.4625
H 1.1340 0.8849 1.2475
H 3.1128 -1.4531 -0.2958
C 1.1664 -1.5987 0.2700
H -0.9600 -2.1010 1.8336
C -1.2122 -1.6128 0.8899
C 0.2064 0.3692 1.5011
H -0.3939 2.6482 -0.0287
H -0.7441 -0.8515 -1.5825
C -0.0667 -0.7062 0.4410
C 0.8355 0.5718 -1.5712
H -2.0954 2.7038 0.3758
H -0.6554 2.1496 2.3548
H -2.1410 -1.0665 1.0394
C -1.2412 2.0316 0.2805
N 2.2908 -0.8656 -0.2914
C -0.4021 -0.0488 -0.9169
H 1.1729 1.4418 -1.0069
H -1.6921 1.4573 -1.7542
C 1.9823 -0.4197 -1.6428
H 0.8800 -2.4510 -0.3694
C -0.9268 1.3845 1.6254
H -1.8257 0.8966 2.0106
H 1.6937 -1.2595 -2.2962
H -1.3989 -2.3901 0.1468
H 0.5737 0.9158 -2.5746
H -2.4635 0.4664 -0.5350
H 1.4568 -1.9987 1.2441
H 2.8682 0.0482 -2.0717

Rotational constants (GHz): 1.639, 1.027, 0.857

**C[C@]12CCCCC[C@H]1[C@H](C[C@H](O)/C=N\O)[C@@H](CO)N2, C14H26N2O3**

45
C14H26N2O3
H 1.4848 0.7676 -0.5373
H -1.3656 -4.3189 0.4469
O 3.0948 0.3627 3.7974
H -0.8288 -0.0934 1.0469
C 2.8278 1.2231 1.7805
H -0.8573 2.5357 -1.1076
H 0.2894 2.8713 -3.2106
H -2.4856 1.4316 -0.0340
H -2.7737 -2.2658 0.1713
H -1.5463 0.9347 -2.7408
C 0.5668 -1.4224 0.1436
H 0.9415 0.5117 2.4275
C -2.7074 0.4537 -0.4621
C -0.1662 1.7471 -1.4360
C 1.3806 1.4701 2.1286
C -0.0633 -2.6559 0.7878
H 1.1004 2.9695 0.6435
H 0.9457 -1.6607 -0.8550
H -3.4488 0.5843 -1.2532
C -1.7868 -1.5623 -1.6304
H -0.4262 -3.8494 -0.9546
H -0.6017 -2.3443 1.6892
C -2.1872 -2.6721 -0.6570
N -0.8417 0.6248 -2.0805
N 3.6894 0.6976 2.5605
H 1.4436 -1.1437 0.7343
H -2.6038 -1.3879 -2.3370
H -0.3846 2.3161 1.3185
H 1.1245 0.6056 -3.0844
C 0.4880 1.0855 -0.2199
C -1.4415 -0.2049 -1.0197
H -0.9358 -1.8952 -2.2280
H 3.8287 -0.0276 4.2766
C 0.6093 2.0434 0.9573
C -0.3388 -0.1930 0.0728
H 3.2270 1.5106 0.8154
C -0.9989 -3.4541 -0.1102
H -2.8453 -3.3699 -1.1774
H 0.7355 -3.3200 1.1241
H 1.4503 3.0975 -1.8997
H 1.7626 2.0211 3.9379
C 0.8316 2.3574 -2.4083
O 1.2761 2.3979 3.1985
O 1.6923 1.3734 -2.9403
H -3.1554 -0.1523 0.3249

Rotational constants (GHz): 0.455, 0.266, 0.209

**C[C@]12CCCCC[C@H]1[C@@H](C[C@H](O)/C=N/O)[C@H](CO)N2, C14H26N2O3**

45
C14H26N2O3
H 0.2817 -0.0115 3.0458
N 0.2708 -1.9956 1.3260
H -0.4222 3.1938 0.9700
O 0.4115 -3.8502 -0.7080
H -0.0016 1.5974 -2.0425
H -2.1255 -1.9510 0.0919
H 2.1395 4.0402 -4.7701
N 1.3441 2.6824 -3.7749
H -2.2887 1.5949 1.2096
C 0.3989 -0.8260 -0.6998
H 1.8061 0.7769 -4.4139
C -1.6968 1.8970 2.0750
C -0.7325 -0.3524 2.8257
H -1.2305 0.4924 -0.1909
H 1.0000 1.7498 -0.0057
H 0.2786 2.6491 2.4706
O -0.6112 0.0185 -3.2465
H -0.3520 -1.4351 -1.2056
O 2.1775 3.0831 -4.8259
H -2.2024 2.7721 2.4873
C 1.1948 -1.7549 0.2089
H -0.9324 -1.1809 3.5118
C 0.4243 0.7922 -2.6474
H -1.1527 0.6067 -3.7775
C 1.2361 -0.1485 -1.7722
H -2.7262 0.3877 3.2066
C 1.5648 -3.0921 -0.4216
H 1.3067 0.8510 1.4479
C 1.2761 1.4131 -3.7081
H -2.9059 -0.7587 1.1364
H -1.4583 1.1962 4.0956
C -0.7522 -0.9172 1.4043
H 2.1020 -2.9420 -1.3584
H -0.1472 -3.7306 0.0716
C 0.5029 1.2492 0.8253
C -0.3385 0.0899 0.2927
C -0.3033 2.3161 1.6076
H 1.6792 -0.9109 -2.4185
H 2.1176 -1.2549 0.5326
C -1.7120 0.7813 3.1174
H 2.0598 0.4165 -1.3300
C -2.1213 -1.5153 1.0908
H -2.3556 -2.3047 1.8054
H 2.2276 -3.6385 0.2593
H 0.7687 -2.0765 2.2015

Rotational constants (GHz): 0.472, 0.245, 0.184

**C[C@]12CCCCC[C@H]1COCC2, C11H20O**

32
C11H20O
H 1.3961 -2.5710 -0.5955
H -0.6052 1.3814 1.2952
C 0.5558 -0.6779 0.0396
C -2.1856 1.3616 -0.1842
C -0.7268 1.5637 0.2248
H 3.4173 0.5473 1.6198
H 0.3614 -1.8061 -1.8028
H -1.7891 -1.2081 -1.2290
H 1.0970 -0.0054 2.0167
H -0.2072 0.5283 -1.5710
C -1.9938 -1.2096 -0.1545
H -3.8016 -0.0408 -0.2024
H -2.9328 0.0209 1.3159
H 1.3293 2.4584 -1.2304
H -0.8708 -0.9289 1.6434
C -2.8009 0.0293 0.2295
C 0.2502 0.7029 -0.5896
H 2.1375 0.9406 -1.6375
C 1.1140 -1.6137 -1.0365
O 2.3439 1.6179 0.2921
H 3.3703 -0.1432 -0.0081
H -0.4557 -2.3951 0.7967
C 2.7714 0.3534 0.7658
H -2.7911 2.1664 0.2381
C -0.6944 -1.3391 0.6452
H -0.4710 2.6144 0.0734
H -2.2519 1.4659 -1.2716
H -2.6113 -2.0895 0.0332
H 1.9921 -1.2063 -1.5346
C 1.5501 1.4557 -0.8675
H 1.9209 -1.4770 1.5163
C 1.5817 -0.4966 1.1696

Rotational constants (GHz): 1.521, 0.779, 0.628

**C[C@]12CCCCC[C@@H]1COCC2, C11H20O**

32
C11H20O
H 1.1848 -2.4309 -0.6740
C -1.5007 0.8559 0.1195
C -0.9444 -2.2690 -1.0506
C 0.8174 2.7299 1.0317
C 0.9422 0.6517 2.0774
C 0.2845 -1.5271 1.0697
C 0.0968 0.0686 -1.6581
H -2.0099 -0.1023 0.1962
H 0.0306 2.7421 -0.9652
H -0.1518 2.9532 1.4942
H -0.4963 -1.4616 -2.9947
C 0.6319 2.0856 -0.3299
H 1.1369 -0.2428 -1.7904
H -0.0340 0.7930 2.5614
H 0.1830 -3.5045 0.2738
O 1.5745 1.9031 1.8954
H -0.0718 0.8592 -2.3964
H -1.8343 -2.1569 -0.4266
H 1.7947 -0.2095 0.3530
C 0.2441 -2.4878 -0.1189
C -0.0276 0.6967 -0.2606
H -0.7105 -1.4842 1.5242
H -1.8395 -0.6907 -2.2038
H 0.9457 -1.9478 1.8324
H 1.5758 0.0906 2.7632
H -1.1096 -3.1758 -1.6348
C 0.7843 -0.1180 0.7704
C -0.8376 -1.0864 -2.0276
H -2.0135 1.4427 -0.6450
H 1.6146 1.9861 -0.7994
H -1.6289 1.3725 1.0691
H 1.3686 3.6641 0.9445

Rotational constants (GHz): 1.650, 0.743, 0.603